Dissociation curves (calculated, gas phase, molecules kept rigid in the shapes that they have in contact, zero with the same shapes far apart, from a machine-learned potential, ±0.004 eV):

**CO[SiH2]C(N)=O and COC=O, Si···O**

| distance (Å) | energy (eV) |
| --- | --- |
| 2.89 | -0.188 |
| 3.09 | -0.281 |
| 3.29 | -0.304 |
| 3.49 | -0.289 |
| 3.69 | -0.260 |
| 3.99 | -0.209 |
| 4.29 | -0.163 |
| 4.79 | -0.107 |
| 5.29 | -0.072 |
| 6.29 | -0.035 |
| 7.29 | -0.020 |
| 9.29 | -0.008 |

**CC(=O)[C@@H](C)O and CC(N)=O, O···H**

| distance (Å) | energy (eV) |
| --- | --- |
| 1.62 | -0.178 |
| 1.82 | -0.349 |
| 2.02 | -0.388 |
| 2.22 | -0.368 |
| 2.42 | -0.325 |
| 2.72 | -0.254 |
| 3.02 | -0.194 |
| 3.52 | -0.124 |
| 4.02 | -0.081 |
| 5.02 | -0.039 |
| 6.02 | -0.021 |
| 8.02 | -0.009 |

**C/C(O)=C/CF and C#N, C···C**

| distance (Å) | energy (eV) |
| --- | --- |
| 2.74 | -0.235 |
| 2.94 | -0.325 |
| 3.14 | -0.347 |
| 3.34 | -0.334 |
| 3.54 | -0.305 |
| 3.84 | -0.255 |
| 4.14 | -0.207 |
| 4.64 | -0.146 |
| 5.14 | -0.104 |
| 6.14 | -0.056 |
| 7.14 | -0.033 |
| 9.14 | -0.015 |

**CC/C=[N+](/C)[O-] and c1ccoc1, N···C**

| distance (Å) | energy (eV) |
| --- | --- |
| 2.78 | -0.083 |
| 2.98 | -0.203 |
| 3.18 | -0.229 |
| 3.38 | -0.215 |
| 3.58 | -0.187 |
| 3.88 | -0.141 |
| 4.18 | -0.104 |
| 4.68 | -0.062 |
| 5.18 | -0.038 |
| 6.18 | -0.016 |
| 7.18 | -0.008 |
| 9.18 | -0.003 |

**OO and C1CCCC1, H···C**

| distance (Å) | energy (eV) |
| --- | --- |
| 2.02 | -0.023 |
| 2.22 | -0.090 |
| 2.42 | -0.105 |
| 2.62 | -0.098 |
| 2.82 | -0.083 |
| 3.12 | -0.060 |
| 3.42 | -0.042 |
| 3.92 | -0.023 |
| 4.42 | -0.013 |
| 5.42 | -0.004 |
| 6.42 | -0.002 |
| 8.42 | -0.001 |

**CC#CCC=S and c1cc[nH]c1, S···C**

| distance (Å) | energy (eV) |
| --- | --- |
| 2.94 | -0.121 |
| 3.14 | -0.221 |
| 3.34 | -0.244 |
| 3.54 | -0.232 |
| 3.74 | -0.204 |
| 4.04 | -0.157 |
| 4.34 | -0.115 |
| 4.84 | -0.064 |
| 5.34 | -0.032 |
| 6.34 | -0.004 |
| 7.34 | 0.003 |
| 9.34 | 0.003 |